# Computed conformers of CS(=O)(=O)[C@@H](N)N1CC[C@@H](C(F)(F)F)[C@@H]1CO (gas phase, atoms numbered as in the SMILES, hydrogens last, machine-learned potential, ±0.1 kcal/mol)

| conformer | shape | energy above the lowest (kcal/mol) |
| --- | --- | --- |
| 1 | C1-S2-C5-N6 -178°; S2-C5-N6-H22 -65°; S2-C5-N7-C8 -78°; C9-C10-C11-F12 -61°; C10-C15-C16-O17 -60°; hydrogen bond O17-H···N6 2.02 Å | 0.00 |
| 2 | C1-S2-C5-N6 175°; S2-C5-N6-H22 64°; S2-C5-N7-C8 126°; C9-C10-C11-F12 -65°; C10-C15-C16-O17 170°; hydrogen bond N6-H···O17 2.08 Å; hydrogen bond O17-H···O4 1.82 Å | 0.94 |
| 3 | C1-S2-C5-N6 68°; S2-C5-N6-H22 59°; S2-C5-N7-C8 -52°; C9-C10-C11-F12 176°; C10-C15-C16-O17 -60°; hydrogen bond O17-H···N7 2.26 Å | 3.06 |
| 4 | C1-S2-C5-N6 68°; S2-C5-N6-H22 60°; S2-C5-N7-C8 153°; C9-C10-C11-F12 -60°; C10-C15-C16-O17 -63° | 3.30 |